Geometry and vibrations, calculated (isolated molecules, Å, at the energy minimum)

CC(C)[C@H](CO)CCC#N, C8H15NO

25
CC(C)[C@H](CO)CCC#N C8H15NO
H -0.86 -1.26 -3.04
H -2.52 -1.41 -0.44
H -0.05 2.45 1.35
H -0.17 -1.31 0.61
C -0.72 0.62 1.26
H -2.81 0.34 -0.42
C 2.25 0.06 1.30
H 1.84 -0.75 -0.62
H 1.98 -0.76 1.97
C -0.08 -0.29 0.22
C -0.83 -0.24 -1.13
N 1.95 2.34 2.55
O -0.72 1.98 0.85
H -2.80 -0.54 -1.94
C -0.27 -1.26 -2.12
C -2.33 -0.47 -0.96
C 2.11 1.32 2.02
H 3.31 -0.05 1.05
H -0.68 0.76 -1.54
H 0.76 -1.06 -2.40
C 1.41 0.02 0.01
H -1.76 0.32 1.41
H 1.51 0.97 -0.51
H -0.32 -2.27 -1.70
H -0.22 0.51 2.22

Harmonic vibrations (cm^-1): 39, 59, 116, 149, 159, 188, 228, 241, 255, 317, 341, 370, 385, 403, 440, 450, 575, 628, 767, 842, 865, 908, 929, 953, 970, 979, 1012, 1045, 1092, 1117, 1151, 1169, 1196, 1226, 1247, 1263, 1295, 1342, 1361, 1370, 1380, 1393, 1407, 1407, 1419, 1426, 1478, 1491, 1496, 1506, 1512, 1521, 1542, 2290, 2978, 3025, 3026, 3041, 3050, 3054, 3059, 3096, 3097, 3103, 3107, 3112, 3124, 3129, 3819
Zero-point energy: 139.4 kcal/mol
Entropy at 298.15 K (vibrations below 60 cm^-1 counted as 60): 442.4 J/(mol K)
Rotational constants (GHz): 2.288, 0.822, 0.663

COc1sc(C(=O)O)c(O)c1CCCN1CCc2sccc21, C15H17NO4S2

39
COc1sc(C(=O)O)c(O)c1CCCN1CCc2sccc21 C15H17NO4S2
C 3.42 1.99 -0.03
C -2.69 -0.31 -0.36
C 3.15 0.64 0.02
H 5.66 4.05 -0.82
H 0.65 -2.62 -0.86
C -2.09 -2.51 -0.44
S 2.07 2.92 0.52
H -1.46 -3.23 0.07
C -3.84 -1.01 -0.15
H -1.00 -0.08 1.89
O -0.10 1.66 1.20
C 1.36 -1.11 0.50
H -0.77 -1.08 -2.26
C 1.16 1.47 0.78
H -4.66 2.38 -0.38
O 5.59 1.79 -0.88
C -4.20 1.41 -0.32
H -3.54 -2.67 1.19
H 0.24 0.63 2.97
C -0.47 -0.82 -1.24
H -0.31 0.26 -1.21
C 1.84 0.31 0.49
N -1.55 -1.14 -0.31
H 2.21 -1.75 0.75
C -3.53 -2.45 0.11
H 1.56 -1.34 -1.64
O 4.78 3.84 -0.49
S -5.19 0.03 -0.04
H -4.18 -3.17 -0.38
C 0.81 -1.54 -0.87
C -0.57 0.84 2.28
C 4.67 2.50 -0.50
H 4.82 0.14 -0.64
H -2.13 -2.77 -1.51
H 0.60 -1.26 1.25
H -2.10 1.82 -0.64
O 4.01 -0.32 -0.36
C -2.88 1.09 -0.47
H -1.34 1.43 2.78

Harmonic vibrations (cm^-1): 16, 27, 43, 59, 65, 99, 103, 118, 122, 150, 161, 174, 189, 209, 234, 249, 279, 290, 316, 329, 374, 390, 405, 423, 432, 454, 475, 503, 546, 563, 567, 576, 587, 609, 643, 660, 674, 719, 733, 750, 760, 783, 796, 804, 836, 862, 878, 891, 952, 963, 973, 998, 1009, 1034, 1075, 1082, 1101, 1114, 1124, 1135, 1176, 1184, 1185, 1199, 1214, 1218, 1245, 1252, 1266, 1283, 1295, 1318, 1333, 1344, 1368, 1375, 1386, 1414, 1432, 1453, 1468, 1487, 1489, 1493, 1495, 1498, 1499, 1505, 1518, 1532, 1541, 1591, 1638, 1721, 2957, 2971, 3030, 3041, 3042, 3070, 3079, 3092, 3102, 3108, 3131, 3135, 3157, 3228, 3251, 3501, 3778
Zero-point energy: 192.4 kcal/mol
Entropy at 298.15 K (vibrations below 60 cm^-1 counted as 60): 626.1 J/(mol K)
Rotational constants (GHz): 0.573, 0.121, 0.108